Bond strengths of CSCC(C)C(C)C (computed, isolated molecules, 298.15 K, from a machine-learned potential, ±0.5 kcal/mol)

bond,radicals formed,bond dissociation enthalpy (kcal/mol)
C-S,C[S] + [CH2]C(C)C(C)C,72.7
C-S,[CH3] + CC(C)C(C)C[S],72.8
C-C,[CH2]SC + C[CH]C(C)C,79.3
C-C,C[CH]CSC + C[CH]C,83.5
C-C,CSC[CH]C(C)C + [CH3],86.0
C-C,C[CH]C(C)CSC + [CH3],87.3
C-H,CS[CH]C(C)C(C)C + [H],92.4
C-H,[CH2]SCC(C)C(C)C + [H],93.2
C-H,CSC[C](C)C(C)C + [H],95.3
C-H,CSCC(C)[C](C)C + [H],96.3
C-H,[CH2]C(C)C(C)CSC + [H],101.0
C-H,[CH2]C(CSC)C(C)C + [H],101.2